## Conformers of O=[N+]([O-])c1nccc(C2CC2)n1, computed (isolated molecules, atoms numbered as in the SMILES, hydrogens last, machine-learned potential, ±0.4 kJ/mol)

conformer,shape,relative energy (kJ/mol)
1,O1-N2-C4-N5 -132°; C7-C8-C9-C10 147°,0.00
2,O1-N2-C4-N5 0°; C7-C8-C9-C10 34°,11.51